# Computed tautomers (isolated molecules, 298.15 K, machine-learned potential, ±0.4 kcal/mol)

tautomer A          tautomer B          ΔH (A to B) (kcal/mol)  ΔG (A to B) (kcal/mol)
CC(O)=CC(=O)C(=O)O  CC(=O)C=C(O)C(=O)O  1.5                     1.2
C=C(O)C=C(O)C(=O)O  CC(=O)C=C(O)C(=O)O  -13.3                   -13.7
C=C(O)CC(=O)C(=O)O  CC(=O)C=C(O)C(=O)O  -14.2                   -14.6
CC(=O)CC(=O)C(=O)O  CC(=O)C=C(O)C(=O)O  -3.3                    -2.5
NC(N)C(O)=NCBr      NC(N)C(=O)NCBr      -14.5                   -14.7
NC(N)=C(O)NCBr      NC(N)C(=O)NCBr      -19.8                   -20.1
N=C(N)C(O)NCBr      NC(N)C(=O)NCBr      -9.7                    -9.9